**Calculated enthalpies of isomers (isolated molecules, 298.15 K)**

C9H7N3OS (±3 kJ/mol)

| isomer | ΔH relative to the lowest isomer listed (kJ/mol) |
| --- | --- |
| O=C(Nc1csnn1)c1ccccc1 | 0.0 |
| O=C(Nc1cnns1)c1ccccc1 | 17.0 |
| O=C(Nc1ccsc1)c1cccnn1 | 36.3 |
| C#C[C@@H](O)Cc1ncc2scnc2n1 | 133.1 |

C11H20N2O2S (±3 kJ/mol)

| isomer | ΔH relative to the lowest isomer listed (kJ/mol) |
| --- | --- |
| CN[C@@]12CCCNC[C@@H]1CSC[C@H]2C(=O)O | 0.0 |
| CC(=O)[C@@H]1NCC[C@@H](S[C@@H]2CCCCN2)O1 | 51.8 |
| C[C@@]12C[C@@H]3CNC[C@@H]3C[C@@H]1C[C@H]2S(N)(=O)=O | 62.1 |
| COC(=O)[C@@H]1CC[C@@]2(CSC)CNN[C@H]2C1 | 74.8 |
| O=S(=O)(N[C@@H]1CCNC1)[C@@H]1C[C@H]2CC[C@H]2C1 | 108.6 |
| ON[C@@]12CCCS[C@@H]1CCC[C@H]1OCN[C@@H]12 | 186.2 |
| C1C[C@@H]2CCS[C@@H](O[C@@H]3CO3)[C@H]2CNCN1 | 206.1 |
| CN[C@@H]1CC[C@@H](/C(S)=N/O)CC[C@H](C=O)C1 | 210.3 |

C6H7NO2 (±0.8 kJ/mol)

| isomer | ΔH relative to the lowest isomer listed (kJ/mol) |
| --- | --- |
| C#CC/N=C/C(=O)OC | 0.0 |
| C#CC/N=C\C(=O)OC | 6.0 |

C16H29NS (±1.2 kJ/mol)

| isomer | ΔH relative to the lowest isomer listed (kJ/mol) |
| --- | --- |
| CN1CSCC[C@@H]1C[C@@H]1CCC[C@@H]2CCCC[C@H]21 | 0.0 |
| CN1CSCC[C@@H]1C[C@@H]1CCC[C@H]2CCCC[C@@H]21 | 10.2 |
| CN1CSCC[C@@H]1C[C@H]1CCC[C@@H]2CCCC[C@@H]21 | 29.8 |
| CN1CSCC[C@@H]1C[C@H]1CCC[C@@H]2CCCC[C@H]21 | 30.3 |